Tautomers (calculated, isolated molecules, 298.15 K, machine-learned potential, ±1.5 kJ/mol)

tautomer A	tautomer B	ΔH (A to B) (kJ/mol)	ΔG (A to B) (kJ/mol)	B at equilibrium (%)
CN(CCl)C(=O)CO	CN(CCl)C(O)C=O	70.1	70.9	<1
CN(CCl)C(=O)CO	CN(CCl)C(O)=CO	87.7	89.3	<1
CN(CCl)C(=O)Cc1ccccc1	CN(CCl)C(O)=Cc1ccccc1	74.5	77.9	<1